Calculated enthalpies of isomers (isolated molecules, 298.15 K):

C9H15N3O3 (±0.7 kcal/mol):

isomer,enthalpy above the lowest of these (kcal/mol)
CCO[C@H](O[C@@H]1CCCO1)c1nnc[nH]1,5.4
CCOCC(=O)N(C)COc1cnc[nH]1,0.0
OCC[C@H]1CCC[C@@H](Oc2nnno2)C1,27.6

C14H19ClF2N2O4S (±0.3 kcal/mol):

isomer,enthalpy above the lowest of these (kcal/mol)
C#C[C@]1([C@@H](F)CO)C[C@](Cl)(/C(F)=C/[N+](=O)[O-])[C@](N)(OC)C[C@@]1(C)S,0.0
C#C[C@]1([C@H](F)CO)C[C@](Cl)(/C(F)=C\[N+](=O)[O-])[C@@](N)(OC)C[C@@]1(C)S,1.6
C#C[C@]1([C@H](F)CO)C[C@](Cl)(/C(F)=C\[N+](=O)[O-])[C@@](N)(OC)C[C@]1(C)S,2.8
C#C[C@]1([C@H](F)CO)C[C@@](Cl)(/C(F)=C\[N+](=O)[O-])[C@](N)(OC)C[C@@]1(C)S,2.1

C9H13N3 (±0.5 kcal/mol):

isomer,enthalpy above the lowest of these (kcal/mol)
c1cnc2c(n1)CCCCCN2,11.0
C=Cc1cc(C(C)C)nc(N)n1,0.0
C/N=C(\N)Cc1ccc(N)cc1,4.5
CCc1cnc2c(n1)CCNC2,9.2
NNc1ccc2c(n1)CCCC2,15.5
c1nnc2c(n1)CCCCCC2,28.4
C=Cc1nc(N)cc(C(C)C)n1,1.4
CN(C)C/N=C/c1ccncc1,32.5
NC[C@H]1CCCc2nccnc21,6.1

C6H8O2 (±0.4 kcal/mol):

isomer,enthalpy above the lowest of these (kcal/mol)
C#C[C@H](C=O)COC,57.3
O=C[C@H]1CCCC1=O,0.0
O=CC=C=CCCO,40.2
C=CC/C=C/C(=O)O,6.3
CC(=O)CC(C)=C=O,15.0

C11H18F2N2O2 (±0.7 kcal/mol):

isomer,enthalpy above the lowest of these (kcal/mol)
CC(=O)N[C@]1(C(F)F)CC[C@@H]2CNCC[C@H]2O1,0.0
CC(C)N(C)c1ccc(N(C)[C@H](O)C(F)F)o1,41.2

C6H11OP (±0.4 kcal/mol):

isomer,enthalpy above the lowest of these (kcal/mol)
C=C(C)C[P@H][C@H]1CO1,26.0
C=CCC[P@H][C@H]1CO1,30.6
C#CC[P@H]CCCO,28.5
C=CCC[P@H]C(C)=O,0.0

C10H17NO (±0.2 kcal/mol):

isomer,enthalpy above the lowest of these (kcal/mol)
C=C(/C=C\C(C)(C)C)NC(C)=O,6.1
C=C(/C=C/C(C)(C)C)NC(C)=O,0.0

C4H6N2O4 (±0.2 kcal/mol):

isomer,enthalpy above the lowest of these (kcal/mol)
O=C(O)C/C=N\C[N+](=O)[O-],3.4
O=C(O)C/C=N/C[N+](=O)[O-],0.0